Effects of one substituent (computed, isolated molecules, 298.15 K, from a machine-learned potential, ±2 kJ/mol):

**Bond dissociation enthalpy**

substituent,molecule,product,bond dissociation enthalpy (kJ/mol)
ethynyl,C#CCC(=O)OOC(C)=O,C#CC[C]=O + CC(=O)O[O],354
4-methoxyphenyl,COc1ccc(CC(=O)OOC(C)=O)cc1,COc1ccc(C[C]=O)cc1 + CC(=O)O[O],357
4-fluorophenyl,CC(=O)OOC(=O)Cc1ccc(F)cc1,CC(=O)O[O] + O=[C]Cc1ccc(F)cc1,358
cyanomethyl,CC(=O)OOC(=O)CCC#N,CC(=O)O[O] + N#CCC[C]=O,358
acetyl,CC(=O)CC(=O)OOC(C)=O,CC(=O)C[C]=O + CC(=O)O[O],359
allyl,C=CCCC(=O)OOC(C)=O,C=CCC[C]=O + CC(=O)O[O],359
carboxymethyl,CC(=O)OOC(=O)CCC(=O)O,CC(=O)O[O] + O=[C]CCC(=O)O,361
2-hydroxyethyl,CC(=O)OOC(=O)CCCO,CC(=O)O[O] + O=[C]CCCO,363

substituent,molecule,product,bond dissociation enthalpy (kJ/mol)
vinyl,C=CN1CCN(C(C)(C)C)CC1,C=CN1[CH]CN(C(C)(C)C)CC1 + [H],386
tert-butyl,CC(C)(C)N1CCN(C(C)(C)C)CC1,CC(C)(C)N1[CH]CN(C(C)(C)C)CC1 + [H],386
benzyl,CC(C)(C)N1CCN(Cc2ccccc2)CC1,CC(C)(C)N1C[CH]N(Cc2ccccc2)CC1 + [H],393
hydroxymethyl,CC(C)(C)N1CCN(CO)CC1,CC(C)(C)N1C[CH]N(CO)CC1 + [H],394
methoxycarbonyl,COC(=O)N1CCN(C(C)(C)C)CC1,COC(=O)N1[CH]CN(C(C)(C)C)CC1 + [H],395
methoxy,CON1CCN(C(C)(C)C)CC1,CON1[CH]CN(C(C)(C)C)CC1 + [H],403
trifluoromethyl,CC(C)(C)N1CCN(C(F)(F)F)CC1,CC(C)(C)N1C[CH]N(C(F)(F)F)CC1 + [H],403
acetoxy,CC(=O)ON1CCN(C(C)(C)C)CC1,CC(=O)ON1[CH]CN(C(C)(C)C)CC1 + [H],403

**Deprotonation enthalpy**

substituent,molecule,product,deprotonation enthalpy (kJ/mol)
carboxy,CC(C)(C)c1cc2cccc(C(=O)O)c2[nH]1,CC(C)(C)c1cc2cccc(C(=O)O)c2[n-]1,1394
methylsulfonyl,CC(C)(C)c1cc2cccc(S(C)(=O)=O)c2[nH]1,CC(C)(C)c1cc2cccc(S(C)(=O)=O)c2[n-]1,1416
methylthio,CSc1cccc2cc(C(C)(C)C)[nH]c12,CSc1cccc2cc(C(C)(C)C)[n-]c12,1440
aminomethyl,CC(C)(C)c1cc2cccc(CN)c2[nH]1,CC(C)(C)c1cc2cccc(CN)c2[n-]1,1446
isopropyl,CC(C)c1cccc2cc(C(C)(C)C)[nH]c12,CC(C)c1cccc2cc(C(C)(C)C)[n-]c12,1446
ethynyl,C#Cc1cccc2cc(C(C)(C)C)[nH]c12,C#Cc1cccc2cc(C(C)(C)C)[n-]c12,1446
dimethylamino,CN(C)c1cccc2cc(C(C)(C)C)[nH]c12,CN(C)c1cccc2cc(C(C)(C)C)[n-]c12,1454
methoxy,COc1cccc2cc(C(C)(C)C)[nH]c12,COc1cccc2cc(C(C)(C)C)[n-]c12,1456